**Heats of reaction, computed (gas phase, 298.15 K, ±2 to 5 kJ/mol)**

| reaction | ΔH (kJ/mol) |
| --- | --- |
| CP(C)CC(=O)O + NCC(=O)O = CP(C)CC(=O)OC(=O)CN + O | 39 |
| CP(C)CC(=O)OC(=O)C(N)Cl + Cl = CP(C)CC(=O)OC(=O)CN + ClCl | 124 |
| CP(C)C(Cl)C(=O)OC(=O)CN + Cl = CP(C)CC(=O)OC(=O)CN + ClCl | 94 |
| CCP(C)C + NCC(=O)OC=O = CP(C)CC(=O)OC(=O)CN + C | -42 |
| O=C(O)CC(=O)SCc1occc1Cl + Cl = O=C(O)CC(=O)SCc1ccco1 + ClCl | 105 |
| CCC(=O)O + O=CSCc1ccco1 = O=C(O)CC(=O)SCc1ccco1 + C | -24 |
| O=C(O)CC(=O)SCc1cc([N+](=O)[O-])co1 + O = O=C(O)CC(=O)SCc1ccco1 + O[N+](=O)[O-] | 112 |
| O=C(O)CC(=O)SCc1ccc(Cl)o1 + Cl = O=C(O)CC(=O)SCc1ccco1 + ClCl | 111 |
| CCNS(=O)(=O)CS(=O)(=O)c1cccnn1 + Cc1ccccc1 = CC(NS(=O)(=O)CS(=O)(=O)c1cccnn1)c1ccccc1 + C | -31 |
| CC(NS(=O)(=O)CS(=O)(=O)c1cccnn1)c1cccc([N+](=O)[O-])c1 + O = CC(NS(=O)(=O)CS(=O)(=O)c1cccnn1)c1ccccc1 + O[N+](=O)[O-] | 121 |
| CC(NS(=O)(=O)CS(=O)(=O)c1cccnn1)c1ccccc1Cl + Cl = CC(NS(=O)(=O)CS(=O)(=O)c1cccnn1)c1ccccc1 + ClCl | 123 |
| CC(NS(=O)(=O)CS(=O)(=O)c1nnccc1Cl)c1ccccc1 + Cl = CC(NS(=O)(=O)CS(=O)(=O)c1cccnn1)c1ccccc1 + ClCl | 91 |
| C#CC1CCC(Cl)(C(C)C)C1 + Cl = C#CC1CCC(C(C)C)C1 + ClCl | 143 |
| C#C + CC1CCC(C(C)C)C1 = C#CC1CCC(C(C)C)C1 + C | -28 |
| C#CC1CCC(C(C)C)C1Cl + Cl = C#CC1CCC(C(C)C)C1 + ClCl | 134 |
| C=CC1CCC(C(C)C)C1 = C#CC1CCC(C(C)C)C1 + [H][H] | 170 |
| CC(=O)Nc1cccc(Br)c1 + CC(F)(F)F = O=C(CC(F)(F)F)Nc1cccc(Br)c1 + C | 9 |
| Nc1cccc(Br)c1 + O=C(O)CC(F)(F)F = O=C(CC(F)(F)F)Nc1cccc(Br)c1 + O | -11 |
| O=C(Nc1cccc(Br)c1)C(Cl)C(F)(F)F + Cl = O=C(CC(F)(F)F)Nc1cccc(Br)c1 + ClCl | 96 |
| O=C(CC(F)(F)F)Nc1ccc(Cl)c(Br)c1 + Cl = O=C(CC(F)(F)F)Nc1cccc(Br)c1 + ClCl | 112 |
| O=C(NCO)OCBr + Cl = O=C(NCCl)OCBr + O | -5 |
| NCOC(=O)NCCl + Br = O=C(NCCl)OCBr + N | 14 |
| NCCl + O=C(O)OCBr = O=C(NCCl)OCBr + O | -22 |
| O=C(NCCl)OC(Cl)Br + Cl = O=C(NCCl)OCBr + ClCl | 97 |